# Deprotonation enthalpies of COC(=O)c1ccc(O)nn1 (computed, isolated molecules, 298.15 K, machine-learned potential, ±0.02 eV)

ion formed,atom,deprotonation enthalpy (eV)
COC(=O)c1ccc([O-])nn1,O,14.416